Calculated bonds broken and formed (isolated molecules, 298.15 K, bond dissociation enthalpies in kJ/mol, ±3 kJ/mol)

COc1ccc(-c2cc[nH]c(=O)c2)cc1 + F -> COc1ccc(F)cc1 + O=c1cccc[nH]1; broken C-C in COc1ccc(-c2cc[nH]c(=O)c2)cc1 494, F-H in F 570; formed C-F in COc1ccc(F)cc1 529, C-H in O=c1cccc[nH]1 465; ΔH 1064 - 994 = 70 kJ/mol